**Proton affinities, computed (isolated molecules, 298.15 K, machine-learned potential, ±2 kJ/mol)**

NC1(C=NO)CC(C(=O)c2nccnn2)CN1:

ion formed	atom	proton affinity (kJ/mol)
[NH3+]C1(C=NO)CC(C(=O)c2nccnn2)CN1	N	991.8
NC1(C=NO)CC(C(=O)c2nccnn2)C[NH2+]1	N	983.4
NC1(C=[NH+]O)CC(C(=O)c2nccnn2)CN1	N	931.8
NC1(C=NO)CC(C(=O)c2nccn[nH+]2)CN1	N	917.8
NC1(C=NO)CC(C(=O)c2ncc[nH+]n2)CN1	N	877.0
NC1(C=NO)CC(C(=O)c2nncc[nH+]2)CN1	N	876.3

COC(=O)C(N)Br:

ion formed	atom	proton affinity (kJ/mol)
COC(=O)C([NH3+])Br	N	856.2
COC(=[OH+])C(N)Br	O	824.4

CS(=O)(=O)CC(N)CO:

ion formed	atom	proton affinity (kJ/mol)
CS(=O)(=O)CC([NH3+])CO	N	945.3